## Conformers of CCc1cc(S(C)(=O)=O)cc(CN)n1 (computed, isolated molecules, atoms numbered as in the SMILES, hydrogens last, ±0.4 kJ/mol)

| conformer | shape | ΔE (kJ/mol) |
| --- | --- | --- |
| 1 | C1-C2-C3-C4 -106°; C4-C5-S6-C7 -91°; C10-C11-C12-N13 125°; C11-C12-N13-H27 -62° | 0.00 |
| 2 | C1-C2-C3-C4 -100°; C4-C5-S6-C7 100°; C10-C11-C12-N13 -12°; C11-C12-N13-H27 169° | 0.16 |
| 3 | C1-C2-C3-C4 106°; C4-C5-S6-C7 93°; C10-C11-C12-N13 123°; C11-C12-N13-H27 56° | 1.84 |
| 4 | C1-C2-C3-C4 -106°; C4-C5-S6-C7 -93°; C10-C11-C12-N13 -74°; C11-C12-N13-H27 176° | 3.54 |
| 5 | C1-C2-C3-C4 107°; C4-C5-S6-C7 -94°; C10-C11-C12-N13 -72°; C11-C12-N13-H27 177° | 3.72 |